Tautomeric equilibria, calculated (isolated molecules, 298.15 K, machine-learned potential, ±1.7 kJ/mol)

| tautomer A | tautomer B | ΔH (A to B) (kJ/mol) | ΔG (A to B) (kJ/mol) |
| --- | --- | --- | --- |
| NC(CO)C(=O)OCS | NC(C=O)C(O)OCS | 63 | 64 |
| NC(CO)C(=O)OCS | NC(CO)=C(O)OCS | 110 | 109 |
| NC(CO)C(=O)OCS | NC(=CO)C(O)OCS | 88 | 88 |
| NC(CO)C(=O)OCS | N=C(CO)C(O)OCS | 82 | 81 |
| CN(C)c1ccncc1S | CN(C)C1C=CN=CC1=S | 139 | 138 |